Calculated reaction enthalpies from bond strengths (gas phase, 298.15 K, bond dissociation enthalpies in kJ/mol, ±2 kJ/mol)

COC(=O)COC=CC=O + hydrogen ([H][H]) → COC=CC=O + methyl formate (COC=O)
Broken: C-C in COC(=O)COC=CC=O 374.6, H-H in hydrogen ([H][H]) 435.4
Formed: C-H in COC=CC=O 416.9, C-H in methyl formate (COC=O) 415.9
ΔH = 810.0 - 832.8 = -22.8 kJ/mol